Geometry (calculated, gas phase, Å, at the energy minimum)

42
C13H25N3O
C 0.0018 0.3307 1.2552
C -1.5615 -0.3108 -2.0988
C -0.0526 1.6344 2.1033
H 3.8849 3.8004 2.0924
H -0.4242 1.3656 -2.2199
H -1.2668 -3.6527 0.3291
H 4.4140 1.0434 2.0285
H -2.2316 -1.0997 -3.9442
H -3.2893 -3.8740 -0.8697
C -1.3499 -3.0026 -0.5427
N 1.9670 3.1284 2.8033
C 3.4309 2.9363 2.5811
C 1.5051 0.0897 0.9168
H -1.7224 0.7946 0.2744
H -1.0765 0.9239 -3.6554
O -1.5864 -1.6890 -0.0635
H -3.7088 -1.8072 -1.9044
H 3.7355 1.9296 0.6598
H 1.6906 0.3953 -0.1156
N -0.6451 0.5742 -2.8105
C -0.8852 -0.6757 -0.7809
C 1.3149 2.2400 1.8552
C -2.4562 -3.4976 -1.4644
C -2.9713 -2.4231 -2.4218
H 1.7898 -0.9563 1.0213
H -3.5005 -2.9143 -3.2392
H -0.8866 2.2676 1.7999
H 2.1479 0.6138 2.8926
H 1.3294 2.6430 0.8295
H -0.3841 -0.5090 1.8388
H -0.3869 -3.0266 -1.0622
H -2.5148 0.1754 -1.8371
H -2.0626 -4.3462 -2.0299
H 3.9235 2.8066 3.5443
H 1.7128 4.0945 2.6571
H 0.1254 -1.0356 -1.0031
N -0.7822 0.5022 0.0289
C -1.8889 -1.5052 -2.9891
H -0.9707 -2.0566 -3.2081
H -0.1603 1.4048 3.1638
C 2.2128 1.0258 1.8791
C 3.5789 1.6622 1.7062
SMILES: N[C@H]1CCCCO[C@@H]1N[C@H]1C[C@H]2CCN[C@@H]2C1

31
C13H15NO2
C -2.3588 2.0133 1.2961
H 2.0371 -1.1697 -3.5561
C 2.4469 -3.0019 -2.3029
C 1.0157 -1.4089 -1.6567
H 0.0809 0.3743 -2.2861
O -0.3662 1.5255 0.1893
N 2.3460 2.1429 0.5676
C 0.1380 -0.2439 -1.3902
C 1.8351 1.4519 -0.6078
H -0.8720 -0.5899 -1.1665
C 0.6431 0.6063 -0.2226
C 1.9169 -3.3292 -1.1019
H 0.9279 -0.0250 0.6210
H 3.1626 -3.5780 -2.8613
H -2.6937 -1.6052 2.5728
H 2.0473 -4.1637 -0.4386
H -2.2424 3.0216 0.9254
C 1.8589 -1.7455 -2.6650
H -4.1789 2.4010 2.3417
H -4.4117 0.0728 3.1719
H 3.1517 2.7038 0.3295
C -1.5133 -0.2448 1.4229
C -3.5686 0.3508 2.5569
C -2.6054 -0.5874 2.2196
H 1.6368 2.7727 0.9194
H 1.5268 2.1191 -1.4228
H 2.6098 0.7882 -0.9928
H -0.7846 -1.0009 1.1738
C -3.4371 1.6568 2.0884
C -1.3908 1.0643 0.9627
O 1.0418 -2.3713 -0.6879
SMILES: NC[C@H](Cc1ccco1)Oc1ccccc1

23
C10H11NO
O -1.1959 0.6052 4.0367
C 0.5858 -1.3098 -2.3847
C 0.9474 -1.4218 0.0031
H 1.0930 -2.8773 -3.7642
C -0.1242 0.1568 1.5583
H 1.4109 -1.8972 0.8582
C -0.4893 0.2832 -0.9072
H -1.1383 1.1325 -0.7484
H 1.7073 -1.2902 -4.2120
C -0.2523 -0.2083 -2.1791
H -0.0001 -1.6560 -4.4222
H -1.0803 3.0999 4.5521
H -1.9374 3.3665 3.0135
C -1.0557 2.9306 3.4810
H 0.3741 -0.3872 2.3652
H -0.7242 0.2621 -3.0321
H 1.8243 -2.7676 -1.4166
H -0.1856 3.4096 3.0351
C 1.1794 -1.9103 -1.2765
C 0.8581 -1.8148 -3.7721
C -1.0356 1.4584 3.1949
C 0.1117 -0.3236 0.1994
N -0.8733 1.1592 1.8177
SMILES: CC(=O)/N=C/c1ccc(C)cc1